Calculated positions (Å) and forces (eV/Å, ±0.009), distorted molecules. Atoms in the order of the SMILES, hydrogens last

## C/C(=C/S)c1ccc(C)cc1

Energy above the relaxed shape: 5.406 eV

| atom | x (Å) | y (Å) | z (Å) | Fx (eV/Å) | Fy (eV/Å) | Fz (eV/Å) |
| --- | --- | --- | --- | --- | --- | --- |
| C1 | 1.801 | 1.816 | -2.044 | -2.577 | -7.819 | 9.155 |
| C2 | 0.390 | 1.573 | -1.359 | 1.393 | 0.442 | 0.692 |
| C3 | -0.647 | 2.299 | -1.740 | -1.469 | 3.209 | -1.470 |
| S4 | -2.349 | 2.452 | -1.200 | 1.035 | -0.542 | -0.101 |
| C5 | 0.267 | 0.545 | -0.225 | -2.965 | -3.074 | -15.354 |
| C6 | 0.260 | 0.678 | 0.967 | 2.514 | 1.838 | 10.386 |
| C7 | 0.167 | -0.434 | 1.832 | 1.532 | 3.117 | 5.033 |
| C8 | -0.159 | -1.638 | 1.531 | -1.381 | -0.815 | -5.906 |
| C9 | -0.380 | -2.686 | 2.459 | -4.148 | -0.593 | 1.079 |
| C10 | -0.425 | -1.752 | -0.025 | -2.135 | -10.793 | 11.678 |
| C11 | -0.329 | -0.825 | -0.764 | 3.049 | 10.073 | -8.361 |
| H12 | 1.827 | 2.434 | -2.719 | 0.462 | 7.134 | -6.316 |
| H13 | 1.924 | 0.869 | -2.467 | 0.705 | -1.607 | -1.068 |
| H14 | 2.458 | 1.760 | -1.168 | 0.492 | 1.053 | -0.703 |
| H15 | -0.576 | 3.197 | -2.465 | 0.599 | -1.854 | 0.840 |
| H16 | -2.212 | 1.419 | -0.395 | -0.446 | -0.473 | 0.604 |
| H17 | 0.766 | 1.545 | 1.349 | -0.471 | 0.657 | 0.595 |
| H18 | 0.475 | -0.243 | 2.926 | -0.685 | -0.089 | -1.579 |
| H19 | -1.525 | -2.739 | 2.794 | 2.130 | 0.350 | -0.710 |
| H20 | -0.244 | -3.627 | 2.049 | 0.753 | -1.927 | -0.595 |
| H21 | 0.144 | -2.515 | 3.337 | 1.140 | -0.043 | 1.658 |
| H22 | -0.898 | -2.717 | -0.250 | 0.524 | 0.245 | -0.461 |
| H23 | -0.438 | -1.126 | -1.846 | -0.052 | 1.510 | 0.903 |

## c1ccc(O[C@@H]2CC[C@H]2C2CCC2)cc1

Energy above the relaxed shape: 0.531 eV

| atom | x (Å) | y (Å) | z (Å) | Fx (eV/Å) | Fy (eV/Å) | Fz (eV/Å) |
| --- | --- | --- | --- | --- | --- | --- |
| C1 | -3.071 | 2.216 | 2.812 | -3.077 | -1.287 | 1.115 |
| C2 | -1.847 | 2.591 | 2.434 | 1.796 | 1.133 | -0.211 |
| C3 | -1.184 | 1.906 | 1.415 | 1.700 | -0.318 | -0.704 |
| C4 | -1.758 | 0.775 | 0.815 | 0.268 | 1.224 | 0.718 |
| O5 | -1.173 | 0.039 | -0.163 | -0.203 | 0.101 | 0.514 |
| C6 | 0.133 | 0.421 | -0.557 | -0.947 | -0.706 | -0.502 |
| C7 | 0.263 | 1.632 | -1.460 | 1.241 | 0.321 | -0.799 |
| C8 | 1.296 | 0.801 | -2.314 | -2.272 | -0.495 | -0.461 |
| C9 | 0.605 | -0.475 | -1.689 | 0.864 | -0.649 | -1.152 |
| C10 | 1.492 | -1.696 | -1.409 | 0.099 | -0.071 | 0.520 |
| C11 | 2.791 | -1.521 | -0.559 | 0.880 | -0.856 | -0.951 |
| C12 | 2.497 | -2.921 | 0.118 | -0.552 | 1.197 | -2.881 |
| C13 | 1.030 | -2.743 | -0.357 | -0.103 | 0.925 | 0.562 |
| C14 | -3.038 | 0.392 | 1.252 | 0.724 | -1.946 | -2.048 |
| C15 | -3.685 | 1.051 | 2.220 | 0.077 | 2.486 | 1.588 |
| H16 | -3.627 | 2.748 | 3.610 | 0.493 | -0.377 | -0.634 |
| H17 | -1.341 | 3.446 | 2.916 | -0.375 | -0.552 | -0.388 |
| H18 | -0.148 | 2.254 | 1.157 | -1.232 | -0.487 | 0.110 |
| H19 | 0.819 | 0.410 | 0.278 | 0.146 | 0.158 | 0.357 |
| H20 | -0.634 | 1.832 | -2.041 | -0.116 | -0.153 | 0.149 |
| H21 | 0.657 | 2.560 | -1.070 | -0.124 | 0.211 | 0.311 |
| H22 | 1.237 | 0.910 | -3.407 | 0.100 | -0.036 | 0.451 |
| H23 | 2.290 | 0.894 | -1.978 | 1.138 | 0.224 | 0.427 |
| H24 | -0.269 | -0.773 | -2.322 | 0.588 | 0.326 | 0.600 |
| H25 | 1.747 | -2.246 | -2.320 | -0.080 | 0.323 | -0.138 |
| H26 | 3.780 | -1.391 | -1.105 | -1.226 | -0.152 | 0.657 |
| H27 | 2.678 | -0.728 | 0.151 | -0.006 | 0.496 | 0.477 |
| H28 | 2.714 | -2.999 | 1.126 | 0.293 | -0.299 | 1.972 |
| H29 | 2.978 | -3.701 | -0.463 | 0.127 | -0.167 | 0.108 |
| H30 | 0.429 | -2.217 | 0.404 | 0.163 | -0.315 | -0.138 |
| H31 | 0.476 | -3.590 | -0.719 | -0.156 | -0.426 | -0.060 |
| H32 | -3.458 | -0.486 | 0.742 | 0.033 | 0.400 | 0.378 |
| H33 | -4.671 | 0.779 | 2.540 | -0.262 | -0.232 | 0.052 |

## CC(=O)O[C@@H]1CC[C@H](Cl)C1=O

Energy above the relaxed shape: 7.268 eV

| atom | x (Å) | y (Å) | z (Å) | Fx (eV/Å) | Fy (eV/Å) | Fz (eV/Å) |
| --- | --- | --- | --- | --- | --- | --- |
| C1 | -0.193 | 3.090 | -1.684 | 11.093 | 1.979 | -5.449 |
| C2 | 0.225 | 1.786 | -1.872 | -8.442 | 2.953 | 11.578 |
| O3 | 0.844 | 1.150 | -2.461 | 8.139 | -7.954 | -8.285 |
| O4 | -0.563 | 1.121 | -0.504 | 2.889 | -1.280 | -1.724 |
| C5 | 0.020 | -0.276 | -0.156 | -4.699 | 3.519 | -8.235 |
| C6 | -1.183 | -0.893 | 0.335 | 2.985 | -1.447 | 8.887 |
| C7 | -0.383 | -2.343 | 1.036 | -2.034 | 2.440 | 1.416 |
| C8 | 0.888 | -1.565 | 1.557 | 1.287 | -3.605 | -1.486 |
| Cl9 | 0.683 | -1.062 | 3.170 | -0.171 | 0.458 | 1.733 |
| C10 | 1.148 | -0.231 | 0.682 | 1.923 | -4.884 | 2.459 |
| O11 | 2.225 | 0.277 | 0.752 | -0.183 | 1.611 | -0.622 |
| H12 | 0.374 | 3.549 | -0.938 | 0.628 | 0.711 | 1.182 |
| H13 | -1.083 | 3.149 | -1.623 | -11.393 | 1.027 | 1.104 |
| H14 | 0.194 | 3.427 | -2.734 | -0.990 | 0.914 | 1.700 |
| H15 | 0.153 | -0.928 | -1.286 | 0.717 | 1.964 | 3.049 |
| H16 | -1.947 | -1.385 | -0.026 | -3.569 | -1.380 | -3.657 |
| H17 | -1.595 | -0.355 | 1.312 | 0.927 | -0.819 | -2.033 |
| H18 | -0.196 | -3.005 | 0.160 | -0.013 | 0.252 | 0.959 |
| H19 | -1.093 | -2.819 | 1.955 | 2.203 | 1.166 | -2.754 |
| H20 | 1.761 | -2.386 | 1.496 | -1.298 | 2.376 | 0.180 |

## C[S@@](=O)/C=C\OC(F)(F)F

Energy above the relaxed shape: 5.717 eV

| atom | x (Å) | y (Å) | z (Å) | Fx (eV/Å) | Fy (eV/Å) | Fz (eV/Å) |
| --- | --- | --- | --- | --- | --- | --- |
| C1 | -1.993 | 0.869 | 0.379 | -4.218 | 1.880 | -3.386 |
| S2 | -1.147 | 0.083 | 1.547 | -0.649 | 0.998 | 5.226 |
| O3 | -2.209 | -0.570 | 2.391 | 0.834 | 0.204 | -0.234 |
| C4 | -0.539 | -1.052 | 0.578 | 5.666 | -3.001 | -4.346 |
| C5 | 0.688 | -0.932 | -0.177 | -7.937 | -13.047 | 0.752 |
| O6 | 1.211 | 0.108 | -0.247 | 6.473 | 15.705 | 0.255 |
| C7 | 2.425 | 0.514 | -0.873 | -6.410 | -21.693 | 1.417 |
| F8 | 2.252 | -0.049 | -2.073 | 1.070 | 0.379 | -0.586 |
| F9 | 2.933 | 1.482 | -0.912 | 5.699 | 14.633 | 0.855 |
| F10 | 3.362 | -0.532 | -0.033 | -1.375 | 2.629 | -2.223 |
| H11 | -2.507 | 1.767 | 0.775 | -0.433 | -0.898 | 0.278 |
| H12 | -1.402 | 1.369 | -0.332 | 1.545 | 0.205 | -1.094 |
| H13 | -2.683 | 0.160 | -0.248 | 0.955 | 1.291 | 1.526 |
| H14 | -1.063 | -1.968 | 0.551 | -0.386 | -0.924 | -0.062 |
| H15 | 1.063 | -1.814 | -0.865 | -0.836 | 1.638 | 1.622 |